Bond dissociation enthalpy by substituent, calculated (isolated molecules, 298.15 K, ±0.03 eV)

| substituent | molecule | product | bond dissociation enthalpy (eV) |
| --- | --- | --- | --- |
| carbamoyl | CC(=O)CNc1cccc(C(N)=O)c1 | CC(=O)CNc1cc[c]c(C(N)=O)c1 + [H] | 4.854 |
| tert-butyl | CC(=O)CNc1cccc(C(C)(C)C)c1 | CC(=O)CNc1cc[c]c(C(C)(C)C)c1 + [H] | 4.873 |
| isopropyl | CC(=O)CNc1cccc(C(C)C)c1 | CC(=O)CNc1cc[c]c(C(C)C)c1 + [H] | 4.902 |
| vinyl | C=Cc1cccc(NCC(C)=O)c1 | C=Cc1[c]ccc(NCC(C)=O)c1 + [H] | 4.915 |
| aminomethyl | CC(=O)CNc1cccc(CN)c1 | CC(=O)CNc1cc[c]c(CN)c1 + [H] | 4.926 |
| methyl | CC(=O)CNc1cccc(C)c1 | CC(=O)CNc1cc[c]c(C)c1 + [H] | 4.927 |
| methoxycarbonyl | COC(=O)c1cccc(NCC(C)=O)c1 | COC(=O)c1[c]ccc(NCC(C)=O)c1 + [H] | 4.975 |
| trifluoromethyl | CC(=O)CNc1cccc(C(F)(F)F)c1 | CC(=O)CNc1cc[c]c(C(F)(F)F)c1 + [H] | 4.997 |